Computed conformers (isolated molecules, atoms numbered as in the SMILES, hydrogens last, machine-learned potential, ±0.1 kcal/mol):

COC#CCC(=O)O:

conformer,shape,energy above the lowest (kcal/mol)
1,C4-C5-C6-O7 2°; C5-C6-O8-H14 -180°,0.00
2,C4-C5-C6-O7 130°; C5-C6-O8-H14 -179°,0.66
3,C4-C5-C6-O7 141°; C5-C6-O8-H14 -178°,0.70

C[S@@](=O)CSCc1ccc(C(F)(F)F)cc1:

conformer,shape,energy above the lowest (kcal/mol)
1,C1-S2-C4-S5 -59°; S2-C4-S5-C6 -74°; C4-S5-C6-C7 -53°; S5-C6-C7-C8 -71°; C9-C10-C11-F12 -152°,0.00
2,C1-S2-C4-S5 -178°; S2-C4-S5-C6 76°; C4-S5-C6-C7 57°; S5-C6-C7-C8 -107°; C9-C10-C11-F12 -33°,0.57
3,C1-S2-C4-S5 75°; S2-C4-S5-C6 72°; C4-S5-C6-C7 59°; S5-C6-C7-C8 72°; C9-C10-C11-F12 32°,1.90
4,C1-S2-C4-S5 -63°; S2-C4-S5-C6 -79°; C4-S5-C6-C7 146°; S5-C6-C7-C8 97°; C9-C10-C11-F12 126°,1.97
5,C1-S2-C4-S5 -63°; S2-C4-S5-C6 -80°; C4-S5-C6-C7 164°; S5-C6-C7-C8 -93°; C9-C10-C11-F12 92°,2.27

CC(C)c1onc(S(=O)(=O)N/C=N/O)c1NC(=O)[C@@H](C)C(=O)S:

conformer,shape,energy above the lowest (kcal/mol)
1,C1-C2-C4-O5 117°; N6-C7-S8-O9 -170°; C7-S8-N11-C12 48°; S8-N11-C12-N13 5°; C12-N13-O14-H33 165°; hydrogen bond O14-H···O18 2.03 Å; hydrogen bond N16-H···O9 2.23 Å,0.00
2,C1-C2-C4-O5 -58°; N6-C7-S8-O9 172°; C7-S8-N11-C12 -45°; S8-N11-C12-N13 -10°; C12-N13-O14-H33 -172°; hydrogen bond O14-H···O18 2.11 Å; hydrogen bond N16-H···O9 2.21 Å,1.17
3,C1-C2-C4-O5 153°; N6-C7-S8-O9 90°; C7-S8-N11-C12 78°; S8-N11-C12-N13 -160°; C12-N13-O14-H33 -179°,2.51
4,C1-C2-C4-O5 -54°; N6-C7-S8-O9 154°; C7-S8-N11-C12 68°; S8-N11-C12-N13 -148°; C12-N13-O14-H33 -179°; hydrogen bond N16-H···O9 2.13 Å,3.07
5,C1-C2-C4-O5 116°; N6-C7-S8-O9 74°; C7-S8-N11-C12 -70°; S8-N11-C12-N13 149°; C12-N13-O14-H33 180°; hydrogen bond N16-H···O22 2.11 Å,3.78

CC(C)c1onc(S(=O)(=O)N/C=N\O)c1NC(=O)[C@@H](C)C(=O)S:

conformer,shape,energy above the lowest (kcal/mol)
1,C1-C2-C4-O5 59°; N6-C7-S8-O9 -158°; C7-S8-N11-C12 -84°; S8-N11-C12-N13 163°; C12-N13-O14-H33 -180°; hydrogen bond N11-H···O18 2.02 Å; hydrogen bond N16-H···O22 2.07 Å,0.00
2,C1-C2-C4-O5 -147°; N6-C7-S8-O9 159°; C7-S8-N11-C12 84°; S8-N11-C12-N13 -162°; C12-N13-O14-H33 178°; hydrogen bond N11-H···O18 2.00 Å,2.30
3,C1-C2-C4-O5 76°; N6-C7-S8-O9 113°; C7-S8-N11-C12 78°; S8-N11-C12-N13 -166°; C12-N13-O14-H33 178°; hydrogen bond N16-H···O22 2.11 Å,2.92
4,C1-C2-C4-O5 -55°; N6-C7-S8-O9 144°; C7-S8-N11-C12 -83°; S8-N11-C12-N13 167°; C12-N13-O14-H33 -179°; hydrogen bond N16-H···O9 2.24 Å,3.21
5,C1-C2-C4-O5 57°; N6-C7-S8-O9 154°; C7-S8-N11-C12 71°; S8-N11-C12-N13 -161°; C12-N13-O14-H33 178°,5.59

CO[C@@H](C(C)C)[C@@H](C)OC(=O)c1nnc(/C(F)=N/OC=O)s1:

conformer,shape,energy above the lowest (kcal/mol)
1,C1-O2-C3-C4 149°; O2-C3-C4-C5 -64°; O2-C3-C7-C8 -51°; C3-C7-O9-C10 85°; C7-O9-C10-O11 4°,0.00
2,C1-O2-C3-C4 127°; O2-C3-C4-C5 -63°; O2-C3-C7-C8 -57°; C3-C7-O9-C10 82°; C7-O9-C10-O11 1°,0.70
3,C1-O2-C3-C4 136°; O2-C3-C4-C5 -64°; O2-C3-C7-C8 -57°; C3-C7-O9-C10 154°; C7-O9-C10-O11 0°,1.05
4,C1-O2-C3-C4 155°; O2-C3-C4-C5 -168°; O2-C3-C7-C8 -31°; C3-C7-O9-C10 152°; C7-O9-C10-O11 -2°,1.58
5,C1-O2-C3-C4 147°; O2-C3-C4-C5 58°; O2-C3-C7-C8 -173°; C3-C7-O9-C10 94°; C7-O9-C10-O11 10°,2.00

CO[C@@H](C(C)C)[C@H](C)OC(=O)c1nnc(/C(F)=N/OC=O)s1:

conformer,shape,energy above the lowest (kcal/mol)
1,C1-O2-C3-C4 128°; O2-C3-C4-C5 -62°; O2-C3-C7-C8 -178°; C3-C7-O9-C10 -151°; C7-O9-C10-O11 -4°,0.00
2,C1-O2-C3-C4 121°; O2-C3-C4-C5 -61°; O2-C3-C7-C8 -177°; C3-C7-O9-C10 -151°; C7-O9-C10-O11 -2°,1.44
3,C1-O2-C3-C4 122°; O2-C3-C4-C5 62°; O2-C3-C7-C8 -176°; C3-C7-O9-C10 -150°; C7-O9-C10-O11 -2°,1.48
4,C1-O2-C3-C4 128°; O2-C3-C4-C5 -62°; O2-C3-C7-C8 -178°; C3-C7-O9-C10 -150°; C7-O9-C10-O11 -4°,3.04
5,C1-O2-C3-C4 136°; O2-C3-C4-C5 60°; O2-C3-C7-C8 -171°; C3-C7-O9-C10 69°; C7-O9-C10-O11 -1°,3.43